Enthalpies of isomers (computed, isolated molecules, 298.15 K)

C15H25N5O2 (±4 kJ/mol)

isomer: ΔH relative to the lowest isomer listed (kJ/mol)
COC(=O)[C@H](Cc1c[nH]cn1)[C@H](C)N1CNC[C@H]2CCN[C@H]21: 0
COc1nnc(N(N)/C=C/C[C@H]2C[C@H]3CCCCN[C@@H]3C2)o1: 243
CC(C)[C@H]1CCC[C@@H](N[C@]2([N+](=O)[O-])C[C@H]2Cn2cncn2)C1: 299
CCc1nnncc1CN[C@H]1CCCC[C@@H]1[C@H](C)C[N+](=O)[O-]: 377
C=CCC(C)(C)[C@]12CC[C@H](NO)[C@H]1CN2CCc1nnno1: 427

C12H20O2Si (±3 kJ/mol)

COCCc1ccc(O)cc1[Si](C)(C)C: 0
COc1ccc(C[C@H](O)[Si](C)(C)C)cc1: 10
C[Si](C)(C)COCOCc1ccccc1: 38

C14H22N2O3S (±1.3 kJ/mol)

CC(C)(C)[C@H](O[C@@H](O)c1ncsc1/C=N/O)C1CCC1: 0
CC(C)(C)[C@H](O[C@H](O)c1ncsc1/C=N\O)C1CCC1: 1
CC(C)(C)[C@H](O[C@@H](O)c1ncsc1/C=N\O)C1CCC1: 1
CC(C)(C)[C@H](O[C@H](O)c1ncsc1/C=N/O)C1CCC1: 2

C5H9NO3 (±0.8 kJ/mol)

COC/N=C/CC(=O)O: 0
COC/N=C\CC(=O)O: 21

C12H16N2O3 (±1.1 kJ/mol)

O=C(O[C@H]1C[C@H]2NCCCC[C@H]21)c1ccno1: 0
O=C(O[C@H]1C[C@@H]2NCCCC[C@@H]21)c1ccno1: 1
O=C(O[C@H]1C[C@H]2NCCCC[C@@H]21)c1ccno1: 7
O=C(O[C@H]1C[C@@H]2NCCCC[C@H]21)c1ccno1: 12

C5H9NO3S (±0.8 kJ/mol)

CS(=O)(=O)C/N=C/CC=O: 0
CS(=O)(=O)C/N=C\CC=O: 9

C5H12N2O (±0.8 kJ/mol)

NC[C@H]1CO[C@@H](N)C1: 0
NC[C@H]1CO[C@H](N)C1: 6

C14H21NO5S2 (±1.3 kJ/mol)

C[C@]1(C(=O)OCC(=O)C2CCCC2)C[C@H](S)S[C@H]([N+](=O)[O-])C1: 0
C[C@]1(C(=O)OCC(=O)C2CCCC2)C[C@@H](S)S[C@H]([N+](=O)[O-])C1: 16
C[C@@]1(C(=O)OCC(=O)C2CCCC2)C[C@H](S)S[C@H]([N+](=O)[O-])C1: 18
C[C@]1(C(=O)OCC(=O)C2CCCC2)C[C@H](S)S[C@@H]([N+](=O)[O-])C1: 25